Proton affinities, computed (isolated molecules, 298.15 K, machine-learned potential, ±1.9 kJ/mol):

CC(CO)C(=O)O

ion formed: atom | proton affinity (kJ/mol)
CC(CO)C(O)=[OH+]: O | 849.9

CCCC#N

CCCC#[NH+]: N | 797.9

N#CCCS(N)(=O)=O

[NH+]#CCCS(N)(=O)=O: N | 797.3
N#CCCS(N)(=O)=[OH+]: O | 784.8

C#Cc1csc(F)n1

C#Cc1csc(F)[nH+]1: N | 859.8